Computed bond strengths (isolated molecules, 298.15 K, from a machine-learned potential, ±0.5 kcal/mol)

**CC(C)(C)CC#CCS**

bond	radicals formed	bond dissociation enthalpy (kcal/mol)
C-C	[CH2]C(C)(C)C + [C]#CCS	126.8
C-C	[C]#CCC(C)(C)C + [CH2]S	116.6
C-H	[CH2]C(C)(C)CC#CCS + [H]	102.6
C-H	CC(C)(C)[CH]C#CCS + [H]	89.7
C-C	[CH3] + C[C](C)CC#CCS	88.9
S-H	CC(C)(C)CC#CC[S] + [H]	87.4
C-H	CC(C)(C)CC#C[CH]S + [H]	84.0
C-C	C[C](C)C + [CH2]C#CCS	76.8
C-S	[CH2]C#CCC(C)(C)C + [SH]	61.7

**CC(C)CC#CCBr**

bond	radicals formed	bond dissociation enthalpy (kcal/mol)
C-C	[CH2]C(C)C + [C]#CCBr	126.8
C-C	[C]#CCC(C)C + [CH2]Br	122.0
C-H	[CH2]C(C)CC#CCBr + [H]	102.2
C-H	C[C](C)CC#CCBr + [H]	97.8
C-C	[CH3] + C[CH]CC#CCBr	90.0
C-H	CC(C)[CH]C#CCBr + [H]	89.2
C-H	CC(C)CC#C[CH]Br + [H]	87.9
C-C	C[CH]C + [CH2]C#CCBr	77.2
C-Br	[CH2]C#CCC(C)C + [Br]	57.1

**CC(C)CC#CCCN**

bond	radicals formed	bond dissociation enthalpy (kcal/mol)
C-C	[C]#CCC(C)C + [CH2]CN	125.4
C-C	[CH2]C(C)C + [C]#CCCN	124.9
C-H	[CH2]C(C)CC#CCCN + [H]	102.0
N-H	CC(C)CC#CCC[NH] + [H]	100.5
C-H	C[C](C)CC#CCCN + [H]	97.8
C-H	CC(C)CC#CC[CH]N + [H]	92.6
C-C	[CH3] + C[CH]CC#CCCN	90.0
C-H	CC(C)[CH]C#CCCN + [H]	89.6
C-H	CC(C)CC#C[CH]CN + [H]	89.1
C-N	[CH2]CC#CCC(C)C + [NH2]	87.4
C-C	C[CH]C + [CH2]C#CCCN	77.3
C-C	[CH2]C#CCC(C)C + [CH2]N	71.8

**CC(C)CC#CCCO**

bond	radicals formed	bond dissociation enthalpy (kcal/mol)
C-C	[C]#CCC(C)C + [CH2]CO	125.8
C-C	[CH2]C(C)C + [C]#CCCO	125.2
O-H	CC(C)CC#CCC[O] + [H]	105.9
C-H	[CH2]C(C)CC#CCCO + [H]	101.5
C-H	C[C](C)CC#CCCO + [H]	97.9
C-O	[CH2]CC#CCC(C)C + [OH]	96.3
C-H	CC(C)CC#CC[CH]O + [H]	95.7
C-H	CC(C)CC#C[CH]CO + [H]	90.2
C-C	[CH3] + C[CH]CC#CCCO	89.9
C-H	CC(C)[CH]C#CCCO + [H]	89.6
C-C	C[CH]C + [CH2]C#CCCO	77.6
C-C	[CH2]C#CCC(C)C + [CH2]O	76.5

**CC(C)CC#CCN**

bond	radicals formed	bond dissociation enthalpy (kcal/mol)
C-C	[CH2]C(C)C + [C]#CCN	124.7
C-C	[C]#CCC(C)C + [CH2]N	116.2
C-H	[CH2]C(C)CC#CCN + [H]	101.9
N-H	CC(C)CC#CC[NH] + [H]	101.1
C-H	C[C](C)CC#CCN + [H]	97.9
C-C	[CH3] + C[CH]CC#CCN	89.8
C-H	CC(C)[CH]C#CCN + [H]	89.3
C-H	CC(C)CC#C[CH]N + [H]	81.9
C-C	C[CH]C + [CH2]C#CCN	77.1
C-N	[CH2]C#CCC(C)C + [NH2]	73.4

**CC(C)CC#CCO**

bond	radicals formed	bond dissociation enthalpy (kcal/mol)
C-C	[CH2]C(C)C + [C]#CCO	125.6
C-C	[C]#CCC(C)C + [CH2]O	119.1
O-H	CC(C)CC#CC[O] + [H]	105.9
C-H	[CH2]C(C)CC#CCO + [H]	101.9
C-H	C[C](C)CC#CCO + [H]	97.9
C-C	[CH3] + C[CH]CC#CCO	90.1
C-H	CC(C)[CH]C#CCO + [H]	89.5
C-H	CC(C)CC#C[CH]O + [H]	83.5
C-O	[CH2]C#CCC(C)C + [OH]	80.6
C-C	C[CH]C + [CH2]C#CCO	77.5

**CCC#CCC#N**

bond	radicals formed	bond dissociation enthalpy (kcal/mol)
C-C	[CH2]C + [C]#CCC#N	125.9
C-C	[C]#CCC + [CH2]C#N	114.0
C-C	[CH2]C#CCC + [C]#N	105.7
C-H	[CH2]CC#CCC#N + [H]	102.5
C-H	C[CH]C#CCC#N + [H]	89.0
C-H	CCC#C[CH]C#N + [H]	83.0
C-C	[CH3] + [CH2]C#CCC#N	79.4

**CCC#CCC1CC1**

bond	radicals formed	bond dissociation enthalpy (kcal/mol)
C-C	[CH2]C + [C]#CCC1CC1	123.9
C-C	[C]#CCC + [CH2]C1CC1	121.4
C-H	CCC#CCC1[CH]C1 + [H]	108.9
C-H	CCC#CC[C]1CC1 + [H]	106.9
C-H	[CH2]CC#CCC1CC1 + [H]	102.3
C-H	C[CH]C#CCC1CC1 + [H]	88.3
C-C	[CH2]C#CCC + [CH]1CC1	87.1
C-H	CCC#C[CH]C1CC1 + [H]	86.1
C-C	[CH3] + [CH2]C#CCC1CC1	78.3